# Reaction thermochemistry (calculated, isolated molecules, 298.15 K, ±0.5 kcal/mol)

reaction	type	heat of reaction (kcal/mol)	ΔG (kcal/mol)	log10 K
C=C(C)Cl ⇌ C=C=C + Cl	reverse of the addition of hydrogen chloride to the C=C bond	27.9	18.2	-13.3
C=CC ⇌ C=C=C + [H][H]	reverse of the hydrogenation of the C=C bond	40.5	32.7	-24.0
OB(O)C=C1CC=CCC1 ⇌ C=C=CB(O)O + C=CC=C	reverse of the Diels-Alder reaction with 1,3-butadiene	46.9	32.3	-23.7
C=C(Br)C(Br)B(O)O ⇌ C=C=CB(O)O + BrBr	reverse of the addition of bromine to the C=C bond	32.8	21.3	-15.6
C#CC + C=C=CC ⇌ C=C=CC#CC + C	reverse of the exchange of groups with methane	-6.2	-5.9	4.4
C=C(O)CC#CC ⇌ C=C=CC#CC + O	reverse of the addition of water to the C=C bond	25.1	13.7	-10.0